# Conformers, computed (isolated molecules, atoms numbered as in the SMILES, hydrogens last, ±0.1 kcal/mol)

## C=C/C=C(/C(=O)c1cccs1)C1CCC1

conformer,shape,relative energy (kcal/mol)
1,C1-C2-C3-C4 179°; C3-C4-C5-O6 137°; C4-C5-C7-C8 -18°; C3-C4-C12-C13 150°,0.00
2,C1-C2-C3-C4 -179°; C3-C4-C5-O6 -141°; C4-C5-C7-C8 21°; C3-C4-C12-C13 -39°,0.14
3,C1-C2-C3-C4 180°; C3-C4-C5-O6 -46°; C4-C5-C7-C8 -14°; C3-C4-C12-C13 155°,1.78

## O=C(N[C@@H](CO)Cc1ccccc1)C1CCCCC1

conformer,shape,relative energy (kcal/mol)
1,O1-C2-N3-C4 -11°; C2-N3-C4-C5 66°; N3-C4-C5-O6 -86°; C4-C5-O6-H24 47°; N3-C4-C7-C8 51°; C2 on C14 equatorial; hydrogen bond O6-H···O1 1.81 Å,0.00
2,O1-C2-N3-C4 -7°; C2-N3-C4-C5 160°; N3-C4-C5-O6 57°; C4-C5-O6-H24 80°; N3-C4-C7-C8 176°; C2 on C14 equatorial,0.90
3,O1-C2-N3-C4 1°; C2-N3-C4-C5 84°; N3-C4-C5-O6 -55°; C4-C5-O6-H24 -18°; N3-C4-C7-C8 -54°; C2 on C14 equatorial; hydrogen bond O6-H···O1 1.99 Å,0.92
4,O1-C2-N3-C4 -18°; C2-N3-C4-C5 95°; N3-C4-C5-O6 58°; C4-C5-O6-H24 -63°; N3-C4-C7-C8 52°; C2 on C14 equatorial,1.54
5,O1-C2-N3-C4 -7°; C2-N3-C4-C5 157°; N3-C4-C5-O6 58°; C4-C5-O6-H24 -179°; N3-C4-C7-C8 174°; C2 on C14 axial,1.91

## CCc1cnccc1O

conformer,shape,relative energy (kcal/mol)
1,C1-C2-C3-C4 102°; C7-C8-O9-H18 1°,0.00
2,C1-C2-C3-C4 0°; C7-C8-O9-H18 0°,0.75
3,C1-C2-C3-C4 0°; C7-C8-O9-H18 -180°,0.92

## C=Cc1cnnnc1C(=O)c1cc[nH]c1S(=O)(=O)COC(F)(F)F

conformer,shape,relative energy (kcal/mol)
1,C1-C2-C3-C4 31°; N7-C8-C9-O10 133°; C8-C9-C11-C12 163°; N14-C15-S16-O17 22°; C15-S16-C19-O20 63°,0.00
2,C1-C2-C3-C4 29°; N7-C8-C9-O10 134°; C8-C9-C11-C12 162°; N14-C15-S16-O17 22°; C15-S16-C19-O20 54°,1.27
3,C1-C2-C3-C4 -28°; N7-C8-C9-O10 137°; C8-C9-C11-C12 29°; N14-C15-S16-O17 -135°; C15-S16-C19-O20 -48°,2.57
4,C1-C2-C3-C4 25°; N7-C8-C9-O10 131°; C8-C9-C11-C12 21°; N14-C15-S16-O17 -1°; C15-S16-C19-O20 -48°,2.84
5,C1-C2-C3-C4 31°; N7-C8-C9-O10 144°; C8-C9-C11-C12 -20°; N14-C15-S16-O17 0°; C15-S16-C19-O20 49°,3.57

## O=C1CC[C@@H](c2ccc(C(F)(F)F)cc2)N1

conformer,shape,relative energy (kcal/mol)
1,C4-C5-C6-C7 74°; C8-C9-C10-F11 28°,0.00
2,C4-C5-C6-C7 93°; C8-C9-C10-F11 30°,0.14
3,C4-C5-C6-C7 179°; C8-C9-C10-F11 88°,2.86

## O=NCCCc1ccccc1

conformer,shape,relative energy (kcal/mol)
1,O1-N2-C3-C4 124°; N2-C3-C4-C5 -69°; C3-C4-C5-C6 -64°; C4-C5-C6-C7 -75°,0.00
2,O1-N2-C3-C4 -124°; N2-C3-C4-C5 -63°; C3-C4-C5-C6 -61°; C4-C5-C6-C7 -74°,0.30
3,O1-N2-C3-C4 118°; N2-C3-C4-C5 177°; C3-C4-C5-C6 -61°; C4-C5-C6-C7 -73°,0.30
4,O1-N2-C3-C4 123°; N2-C3-C4-C5 -67°; C3-C4-C5-C6 -178°; C4-C5-C6-C7 90°,0.41
5,O1-N2-C3-C4 124°; N2-C3-C4-C5 65°; C3-C4-C5-C6 179°; C4-C5-C6-C7 86°,0.99